Tautomers (computed, gas phase, 298.15 K, from a machine-learned potential, ±2 kJ/mol)

| tautomer A | tautomer B | ΔH (A to B) (kJ/mol) | ΔG (A to B) (kJ/mol) | B at equilibrium (%) |
| --- | --- | --- | --- | --- |
| CC(=O)OCCCl | C=C(O)OCCCl | 109.4 | 110.4 | <1 |
| CC(=O)OCC(=O)CS(C)(=O)=O | C=C(O)OCC(=O)CS(C)(=O)=O | 115.7 | 117.8 | <1 |
| CC(=O)OCC(=O)CS(C)(=O)=O | C=C(O)OCC(O)=CS(C)(=O)=O | 128.3 | 130.9 | <1 |
| CC(=O)OCC(=O)CS(C)(=O)=O | C=C(O)OC=C(O)CS(C)(=O)=O | 145.7 | 146.7 | <1 |
| CC(=O)OCC(=O)CS(C)(=O)=O | CC(=O)OC=C(O)CS(C)(=O)=O | 37.3 | 35.4 | <1 |
| O=CCOC(=O)CC(=O)O | O=C(O)C=C(O)OC=CO | 61.9 | 64.0 | <1 |
| O=CCOC(=O)CC(=O)O | O=C(C=C(O)O)OC=CO | 72.5 | 73.5 | <1 |
| O=CCOC(=O)CC(=O)O | O=CCOC(O)=CC(=O)O | 37.0 | 39.2 | <1 |
| O=CCOC(=O)CC(=O)O | O=CCOC(=O)C=C(O)O | 31.5 | 34.1 | <1 |
| CS(=O)(=O)CC(N)CC(=O)O | CS(=O)(=O)CC(N)C=C(O)O | 86.2 | 85.3 | <1 |
| CC(C)(C)C(C)(C)CC(N)=O | CC(C)(C)C(C)(C)CC(=N)O | 47.7 | 52.8 | <1 |
| CC(C)(C)C(C)(C)CC(N)=O | CC(C)(C)C(C)(C)C=C(N)O | 101.9 | 104.2 | <1 |
| CC(=O)OC(CO)CC[N+](=O)[O-] | C=C(O)OC(CO)CC[N+](=O)[O-] | 116.1 | 115.7 | <1 |
| CC(=O)OC(CO)CC[N+](=O)[O-] | C=C(O)OC(CO)CC=[N+]([O-])O | 158.5 | 154.7 | <1 |
| CC(=O)OC(CO)CC[N+](=O)[O-] | CC(=O)OC(CO)CC=[N+]([O-])O | 57.9 | 56.6 | <1 |
| CC(C)C1CC(C2CC2)CCC1=O | CC(C)C1CC(C2CC2)CC=C1O | 45.0 | 45.8 | <1 |
| CC(C)C1CC(C2CC2)CCC1=O | CC(C)C1=C(O)CCC(C2CC2)C1 | 37.9 | 36.8 | <1 |
| O=C(O)CNC(=O)OCS | O=C(NC=C(O)O)OCS | 90.3 | 93.9 | <1 |
| O=C(O)CNC(=O)OCS | O=C(O)CN=C(O)OCS | 80.3 | 85.4 | <1 |
| O=C(O)CNC(=O)OCS | OC(O)=CN=C(O)OCS | 168.2 | 167.1 | <1 |